Calculated enthalpies of isomers (gas phase, 298.15 K):

C10H10N2O4 (±0.3 kcal/mol)

isomer: relative enthalpy (kcal/mol)
CO[C@H]1NC(=O)[C@@H]1c1ccc([N+](=O)[O-])cc1: 0.0
CO[C@H]1NC(=O)[C@H]1c1ccc([N+](=O)[O-])cc1: 0.4

C15H12 (±0.7 kcal/mol)

C1=C(c2ccccc2)[C@H]1c1ccccc1: 18.3
C#Cc1ccc(Cc2ccccc2)cc1: 4.8
C#Cc1cccc2ccc(C3CC3)cc12: 17.5
C#Cc1cccc(Cc2ccccc2)c1: 4.8
C#Cc1ccc2cccc(C3CC3)c2c1: 18.7
C(=Cc1ccccc1)=Cc1ccccc1: 0.0

C19H33NS3 (±0.3 kcal/mol)

CS[C@H]1C[C@@H](CCCC2CCCC2)S[C@]23SCC[C@H]2CCN[C@H]13: 2.8
CS[C@H]1C[C@H](CCCC2CCCC2)S[C@@]23SCC[C@@H]2CCN[C@H]13: 0.0
CS[C@H]1C[C@H](CCCC2CCCC2)S[C@@]23SCC[C@H]2CCN[C@@H]13: 0.8
CS[C@H]1C[C@H](CCCC2CCCC2)S[C@]23SCC[C@@H]2CCN[C@H]13: 3.5

C11H22N2OS2 (±0.3 kcal/mol)

NCCN[C@H]1[C@H](O)[C@@H]2CCSC[C@H]2C[C@H]1S: 6.3
NCCN[C@H]1[C@@H](O)[C@@H]2CCSC[C@H]2C[C@@H]1S: 0.0
NCCN[C@H]1[C@H](O)[C@H]2CCSC[C@H]2C[C@@H]1S: 4.6
NCCN[C@H]1[C@H](O)[C@@H]2CCSC[C@H]2C[C@@H]1S: 5.7

C14H22N4 (±0.8 kcal/mol)

c1cc(C[C@H]2C[C@H]3CCCCN[C@@H]3CN2)cnn1: 22.6
CC(C)[C@H]1CC[C@H](N[C@H]2CCN2)c2nccnc21: 15.8
CN(c1ccccn1)[C@H]1CN[C@@H]2CCCN[C@H]2C1: 0.8
CNc1c(C#CC2CCCCCCC2)n[nH]c1N: 50.5
c1cnc(NCCC[C@H]2CCN[C@H]3CC[C@@H]23)cn1: 19.1
CC(C)[C@H]1N[C@H]2CCN[C@H]2[C@@H]1Nc1ccncc1: 0.0
Cc1cc(C[C@H](CC(C)C)Cn2cccn2)n[nH]1: 7.2
c1cc(CN[C@H]2CCCN[C@H]3CNC[C@@H]23)ccn1: 12.5

C9H18O2S2 (±0.2 kcal/mol)

CC(C)[C@]1(S)CCC[C@@H]1S(C)(=O)=O: 0.5
CC(C)[C@]1(S)CCC[C@H]1S(C)(=O)=O: 0.0